## Calculated tautomers (gas phase, 298.15 K, ±0.013 eV)

| tautomer A | tautomer B | ΔH (A to B) (eV) | ΔG (A to B) (eV) |
| --- | --- | --- | --- |
| NC(Cc1cccs1)N=O | NC(Cc1cccs1)=NO | -1.048 | -1.037 |
| N=C(Cc1cccs1)NO | NC(Cc1cccs1)=NO | -0.474 | -0.479 |
| NCC(F)N=O | NCC(F)=NO | -0.735 | -0.738 |
| NCC(O)N=O | NCC(O)=NO | -0.955 | -0.964 |
| NC=C(O)NO | NCC(O)=NO | -0.807 | -0.818 |
| N=CC(O)NO | NCC(O)=NO | -0.636 | -0.671 |
| NCC(=O)NO | NCC(O)=NO | 0.147 | 0.136 |
| NCCCN=O | NCCC=NO | -0.690 | -0.678 |